Calculated acidities (isolated molecules, 298.15 K, from a machine-learned potential, ±2 kJ/mol):

methoxycarbonylcyclopropane (COC(=O)C1CC1)

ion formed	atom	deprotonation enthalpy (kJ/mol)
COC(=O)[C-]1CC1	C	1611

N#CCCC(O)C#N

ion formed	atom	deprotonation enthalpy (kJ/mol)
N#CCCC([O-])C#N	O	1437
N#C[CH-]CC(O)C#N	C	1476
N#CCC[C-](O)C#N	C	1519

COC(=O)COC(=O)C(O)N(C)C

ion formed	atom	deprotonation enthalpy (kJ/mol)
COC(=O)[CH-]OC(=O)C(O)N(C)C	C	1511
COC(=O)COC(=O)C([O-])N(C)C	O	1511
COC(=O)COC(=O)[C-](O)N(C)C	C	1535

C=COC(=O)Cc1ccc(F)cc1

ion formed	atom	deprotonation enthalpy (kJ/mol)
C=COC(=O)[CH-]c1ccc(F)cc1	C	1435

N#CCNC(=O)c1cccc(C(N)=O)c1

ion formed	atom	deprotonation enthalpy (kJ/mol)
N#CC[N-]C(=O)c1cccc(C(N)=O)c1	N	1388
N#CCNC(=O)c1cccc(C([NH-])=O)c1	N	1439
N#C[CH-]NC(=O)c1cccc(C(N)=O)c1	C	1482

CC(=O)c1nccc(C#N)n1

ion formed	atom	deprotonation enthalpy (kJ/mol)
[CH2-]C(=O)c1nccc(C#N)n1	C	1480

CCC(=O)CC(C)=O

ion formed	atom	deprotonation enthalpy (kJ/mol)
CCC(=O)[CH-]C(C)=O	C	1429
C[CH-]C(=O)CC(C)=O	C	1497
[CH2-]C(=O)CC(=O)CC	C	1500

2-aminomethylpyridine (NCc1ccccn1)

ion formed	atom	deprotonation enthalpy (kJ/mol)
[NH-]Cc1ccccn1	N	1626